Isomers, computed (gas phase, 298.15 K)

C19H27FOS (±1.3 kJ/mol):

isomer	enthalpy above the lowest of these (kJ/mol)
CC(C)(C)[C@]1(F)COC[C@]2(CSc3ccccc3)CCC[C@@H]21	0
CC(C)(C)[C@]1(F)COC[C@@]2(CSc3ccccc3)CCC[C@H]21	8
CC(C)(C)[C@]1(F)COC[C@]2(CSc3ccccc3)CCC[C@H]21	10
CC(C)(C)[C@]1(F)COC[C@@]2(CSc3ccccc3)CCC[C@@H]21	46

C5H9F2NO2S (±2 kJ/mol):

isomer	enthalpy above the lowest of these (kJ/mol)
C[S@](=O)CC(=O)NCC(F)F	0
CS(=O)(=O)[C@H]1NC[C@@H](F)[C@@H]1F	59
C/N=C(\CC(F)F)S(C)(=O)=O	73
ON[C@H]1SCC[C@]1(O)C(F)F	121

C13H23N3O2S2 (±1.3 kJ/mol):

isomer	enthalpy above the lowest of these (kJ/mol)
C=C[C@H]1CCC[C@H](NS(=O)(=O)[C@H]2SCN[C@H]3CN[C@H]23)C1	0
C=C[C@H]1CCC[C@H](NS(=O)(=O)[C@H]2SCN[C@@H]3CN[C@H]32)C1	7
C=C[C@H]1CCC[C@@H](NS(=O)(=O)[C@H]2SCN[C@H]3CN[C@H]23)C1	13
C=C[C@H]1CCC[C@H](NS(=O)(=O)[C@@H]2SCN[C@@H]3CN[C@H]32)C1	17

C6H11NOS (±1.7 kJ/mol):

isomer	enthalpy above the lowest of these (kJ/mol)
C[C@H]1CSC[C@H]1C(N)=O	0
NC(=O)[C@H]1CCCSC1	1
NC(=O)C[C@H]1CCCS1	3
N[C@H]1CO[C@@H]2SCC[C@H]12	106
C1N[C@H]2CCS[C@H]2CO1	113
C[C@]12CCS[C@H]1O[C@H]2N	122
C1C[C@H]2CSCN[C@H]2O1	124
C=C[C@H]1CCN[C@@H](O)S1	153
C1CN[C@H]2CSO[C@H]2C1	155
O/N=C/C1CCSCC1	215
O/N=C/[C@H]1CCC[C@@H]1S	227
C1C[C@H]2CON[C@H]2CS1	245

C5H9F3N2 (±1.9 kJ/mol):

isomer	enthalpy above the lowest of these (kJ/mol)
CN(C)C(=N)CC(F)(F)F	0
NCC/N=C/CC(F)(F)F	13
CN(C)CC(=N)C(F)(F)F	57
CN(C)[C@H]1N[C@@H]1C(F)(F)F	105

C9H19BF2N2O3 (±1.1 kJ/mol):

isomer	enthalpy above the lowest of these (kJ/mol)
CC[C@H]1NCN[C@H](B(O)O)[C@@H]1O[C@@H](C)C(F)F	0
CC[C@H]1NCN[C@@H](B(O)O)[C@H]1O[C@H](C)C(F)F	2
CC[C@H]1NCN[C@H](B(O)O)[C@@H]1O[C@H](C)C(F)F	11
CC[C@H]1NCN[C@H](B(O)O)[C@H]1O[C@H](C)C(F)F	20

C14H15Cl (±3 kJ/mol):

isomer	enthalpy above the lowest of these (kJ/mol)
CC(C)(C)c1ccc2cccc(Cl)c2c1	0
CC(C)(C)c1cccc2ccc(Cl)cc12	24
C=C(C)C1=CCC[C@H]1c1ccc(Cl)cc1	117
C=CC[C@H]1CCC=C1c1ccc(Cl)cc1	139
CC/C=C/C=C/C=C/c1ccc(Cl)cc1	163
CC#C[C@H]1CC[C@@H](c2ccc(Cl)cc2)C1	193
C=C(C)/C=C(\c1ccc(Cl)cc1)C1CC1	226
C=CC[C@H]1C[C@@H]1/C=C/c1ccc(Cl)cc1	234
C=CC/C(=C\c1ccc(Cl)cc1)C1CC1	239
C=CC/C=C(\c1ccc(Cl)cc1)C1CC1	241
Clc1ccc(C=C(C2CC2)C2CC2)cc1	266
Clc1ccc(CC=C=CC2CCC2)cc1	278

C10H12N2S (±1 kJ/mol):

isomer	enthalpy above the lowest of these (kJ/mol)
CS/C=C/C=N/c1ccc(N)cc1	0
CS/C=C\C=N\c1ccc(N)cc1	2
CS/C=C/C=N\c1ccc(N)cc1	4
CS/C=C\C=N/c1ccc(N)cc1	14